Enthalpies of isomers (computed, gas phase, 298.15 K)

C12H14O (±0.2 kcal/mol)

isomer	relative enthalpy (kcal/mol)
C=CC/C(O)=C/Cc1ccccc1	0.0
C=CC/C(O)=C\Cc1ccccc1	1.5

C12H23N3Si (±0.3 kcal/mol)

isomer	relative enthalpy (kcal/mol)
CN(c1cc[nH]n1)[C@H]1CCC[C@@H]1[Si](C)(C)C	0.0
CN(c1cc[nH]n1)[C@H]1CCC[C@H]1[Si](C)(C)C	1.8

C6H7F3O3S (±0.2 kcal/mol)

isomer	relative enthalpy (kcal/mol)
CS[C@H]1COC(=O)[C@@H]1OC(F)(F)F	0.0
CS[C@H]1COC(=O)[C@H]1OC(F)(F)F	0.8

C11H19N5O4S (±0.3 kcal/mol)

isomer	relative enthalpy (kcal/mol)
CC(C)(c1nnc(CCO)nc1/C=N/O)[C@H](N)S(C)(=O)=O	0.0
CC(C)(c1nnc(CCO)nc1/C=N\O)[C@H](N)S(C)(=O)=O	0.6

C9H13F (±0.2 kcal/mol)

isomer	relative enthalpy (kcal/mol)
C=CC[C@H]1C[C@H]1/C=C/CF	0.0
C=CC[C@H]1C[C@@H]1/C=C\CF	0.2
C=CC[C@H]1C[C@@H]1/C=C/CF	0.3
C=CC[C@H]1C[C@H]1/C=C\CF	1.7

C8H18O2Si (±0.2 kcal/mol)

isomer	relative enthalpy (kcal/mol)
COC/C=C/[C@H](O)[Si](C)(C)C	0.0
COC/C=C\[C@H](O)[Si](C)(C)C	0.5

C12H22N2O2S2 (±0.3 kcal/mol)

isomer	relative enthalpy (kcal/mol)
O=S(=O)(N[C@H]1CC[C@@H]2NSC[C@H]2C1)C1CCCC1	0.0
O=S(=O)(N[C@H]1CC[C@@H]2NSC[C@@H]2C1)C1CCCC1	0.6
O=S(=O)(N[C@H]1CC[C@H]2NSC[C@@H]2C1)C1CCCC1	1.1
O=S(=O)(N[C@H]1CC[C@H]2NSC[C@H]2C1)C1CCCC1	3.2

C10H19BO2 (±0.6 kcal/mol)

isomer	relative enthalpy (kcal/mol)
OB(O)[C@@H]1C[C@@H]2CCCCC[C@@H]2C1	0.0
OB(O)[C@H]1CC[C@@H]2CCC[C@@H]2CC1	0.9
CC(C)(C)[C@H]1C=CCC[C@H]1B(O)O	8.6
OB(O)[C@@H]1CC[C@@H](C2CCC2)CC1	14.4
COB(O)[C@H]1CCC[C@@H]2CC[C@@H]2C1	31.7